**Molecules in contact (computed, gas phase, best geometry found, against the relaxed molecules far apart, ±0.1 kcal/mol)**

pair              interaction energy (kcal/mol)  closest contact
[SH-] with S      -13.6                          S···H 2.04 Å
CNC with CC(N)=O  -9.4                           N···H 2.00 Å